Calculated heats of reaction (isolated molecules, 298.15 K, ±0.7 kcal/mol)

| reaction | type | reaction enthalpy (kcal/mol) |
| --- | --- | --- |
| CC(=O)CC(=O)NCC(F)(F)F + chlorine (ClCl) -> CC(=O)CC(=O)NC(Cl)C(F)(F)F + hydrogen chloride (Cl) | chlorination of a saturated carbon | -25.7 |
| CC(=O)CC(=O)NCC(F)(F)F + water (O) -> CC(O)(O)CC(=O)NCC(F)(F)F | hydration of the carbonyl group | -7.5 |